## Geometry and vibrations (computed, gas phase, Å, at the energy minimum)

### C=C[C@H](OC(=O)Cc1ccncc1)P(C)C, C12H16NO2P

32
C=C[C@H](OC(=O)Cc1ccncc1)P(C)C C12H16NO2P
H 0.671 -0.733 3.020
C 2.344 -2.951 -0.457
C -0.002 -1.943 -1.361
H -2.271 2.255 -1.399
H -0.964 -1.582 -1.702
C 0.703 -0.027 2.190
C 1.138 -1.158 -1.493
C 0.978 1.220 -0.898
C -2.047 -0.131 1.641
C 0.106 -3.198 -0.775
H -2.224 -0.893 2.399
C 1.073 0.241 -2.048
C 2.339 -1.684 -1.028
H -0.770 -3.824 -0.663
H 1.599 0.582 2.295
H 0.202 0.353 -2.690
H 0.375 2.669 0.929
H -3.305 3.607 -0.671
H 3.255 -1.114 -1.098
P -0.787 1.039 2.277
C -0.517 2.067 0.744
N 1.253 -3.710 -0.321
C -2.466 2.933 -0.582
H 1.975 0.477 -2.606
C -1.694 2.952 0.503
H 3.268 -3.377 -0.088
H 0.757 -0.591 1.258
H -1.911 3.637 1.314
H -1.721 -0.613 0.719
H -2.983 0.396 1.463
O 1.905 1.840 -0.449
O -0.279 1.256 -0.422

Vibrational wavenumbers, cm⁻¹: 18, 37, 43, 56, 68, 90, 99, 150, 171, 186, 207, 212, 234, 255, 291, 301, 342, 380, 384, 440, 495, 532, 551, 619, 647, 678, 691, 726, 733, 763, 789, 820, 837, 879, 886, 887, 899, 931, 937, 955, 972, 981, 984, 1004, 1008, 1019, 1023, 1092, 1104, 1126, 1147, 1231, 1233, 1243, 1263, 1294, 1315, 1318, 1323, 1330, 1358, 1371, 1446, 1449, 1460, 1470, 1476, 1482, 1483, 1531, 1613, 1645, 1690, 1793, 3033, 3036, 3071, 3083, 3121, 3126, 3130, 3133, 3148, 3159, 3171, 3172, 3175, 3192, 3196, 3254
Zero-point energy: 7.048 eV
Entropy at 298.15 K (vibrations below 60 cm^-1 counted as 60): 556.8 J/(mol K)
Rotational constants (GHz): 0.750, 0.337, 0.300

### C=C[C@H](OC(=O)Cc1ccncc1)c1cccs1, C14H13NO2S

31
C=C[C@H](OC(=O)Cc1ccncc1)c1cccs1 C14H13NO2S
H 2.590 -0.820 2.300
H -4.412 0.313 2.324
C -1.061 -0.957 -1.302
C -3.625 0.095 1.617
H -0.154 2.180 -1.883
C 1.123 2.901 -0.214
C 3.382 -1.564 -0.751
H 0.336 -1.453 1.499
C -0.849 1.716 0.099
H 2.094 -2.234 -2.334
O -1.651 -0.519 -0.174
H -2.416 1.112 -1.180
N 3.544 -1.171 0.514
C 0.008 2.261 -0.819
C 2.159 -1.937 -1.296
H 4.276 -1.580 -1.362
C -2.053 0.871 -0.181
H 1.911 3.393 -0.762
H -0.244 -2.788 -1.988
C -0.335 -2.256 -1.045
H -3.248 -0.916 1.572
S -0.292 1.981 1.706
C -3.144 1.050 0.827
C 1.089 2.822 1.149
C 1.184 -1.506 0.831
H -0.898 -2.854 -0.331
O -1.056 -0.361 -2.346
C 1.027 -1.915 -0.490
C 2.449 -1.146 1.278
H 1.797 3.222 1.855
H -3.530 2.061 0.888

Vibrational wavenumbers, cm⁻¹: 10, 16, 38, 49, 71, 77, 95, 138, 167, 200, 238, 263, 297, 352, 360, 385, 427, 494, 514, 527, 559, 591, 612, 653, 675, 679, 717, 727, 739, 771, 785, 816, 857, 876, 880, 883, 917, 925, 951, 955, 979, 986, 1002, 1009, 1016, 1028, 1063, 1093, 1100, 1105, 1128, 1142, 1211, 1227, 1236, 1243, 1260, 1292, 1315, 1320, 1327, 1364, 1370, 1404, 1446, 1454, 1472, 1483, 1530, 1574, 1612, 1645, 1697, 1795, 3082, 3083, 3150, 3162, 3172, 3174, 3175, 3195, 3200, 3217, 3229, 3254, 3258
Zero-point energy: 6.544 eV
Entropy at 298.15 K (vibrations below 60 cm^-1 counted as 60): 543.8 J/(mol K)
Rotational constants (GHz): 0.532, 0.346, 0.273

### C=C[C@H](OC(C)=O)C(=C)C, C8H12O2

22
C=C[C@H](OC(C)=O)C(=C)C C8H12O2
C -0.926 -2.473 1.698
H -0.827 -3.055 0.783
H -0.544 1.348 0.962
H -0.291 0.202 -3.136
H 2.465 -0.463 1.027
H 1.608 2.311 0.042
H 0.193 -0.993 -1.924
O -1.974 -0.308 1.608
C -0.485 0.866 -1.110
C -1.037 -1.017 1.354
C 0.201 0.068 -2.176
O 0.078 -0.601 0.716
H 1.247 0.363 -2.272
C -1.549 1.636 -1.340
H 3.540 1.019 0.743
H -0.034 -2.642 2.296
C 1.497 1.277 0.347
C 2.558 0.570 0.725
H -1.810 -2.785 2.243
H -2.034 2.174 -0.537
C 0.087 0.772 0.285
H -1.964 1.734 -2.334

Vibrational wavenumbers, cm⁻¹: 37, 47, 53, 89, 93, 159, 174, 204, 275, 305, 365, 410, 473, 542, 587, 610, 639, 677, 739, 854, 923, 933, 946, 954, 1000, 1018, 1038, 1045, 1047, 1071, 1076, 1135, 1274, 1306, 1320, 1324, 1366, 1410, 1414, 1450, 1460, 1480, 1484, 1488, 1504, 1694, 1708, 1804, 3039, 3065, 3084, 3102, 3134, 3139, 3145, 3157, 3169, 3182, 3236, 3256
Zero-point energy: 5.004 eV
Entropy at 298.15 K (vibrations below 60 cm^-1 counted as 60): 451.6 J/(mol K)
Rotational constants (GHz): 1.573, 1.086, 0.826

### C=C[C@H](OC(C)=O)C(=O)O, C6H8O4

18
C=C[C@H](OC(C)=O)C(=O)O C6H8O4
C 0.868 1.562 -0.880
O -1.399 -1.792 -0.422
H 1.469 1.718 -1.767
O 1.641 -1.505 0.230
H -2.596 -0.139 1.941
C 1.336 -0.863 -0.734
O 1.938 -0.964 -1.932
H -0.362 -0.003 -1.664
C -1.316 -0.988 0.467
C 0.726 2.522 0.028
H 2.626 -1.636 -1.841
C 0.247 0.201 -0.782
H 0.133 2.371 0.917
O -0.541 0.121 0.387
C -2.022 -1.049 1.784
H -2.673 -1.915 1.802
H -1.281 -1.119 2.578
H 1.204 3.479 -0.112

Vibrational wavenumbers, cm⁻¹: 45, 66, 87, 94, 108, 157, 210, 308, 316, 362, 454, 552, 579, 596, 610, 650, 687, 749, 922, 932, 955, 990, 1018, 1040, 1058, 1073, 1146, 1198, 1272, 1286, 1322, 1355, 1407, 1417, 1451, 1481, 1487, 1697, 1812, 1843, 3068, 3073, 3144, 3165, 3184, 3188, 3262, 3773
Zero-point energy: 3.760 eV
Entropy at 298.15 K (vibrations below 60 cm^-1 counted as 60): 430.9 J/(mol K)
Rotational constants (GHz): 1.726, 1.153, 0.820

### C=C[C@H](OC(C)=O)[C@@H]1CO1, C7H10O3

20
C=C[C@H](OC(C)=O)[C@@H]1CO1 C7H10O3
H -2.622 -1.937 -2.120
C -1.232 0.832 0.602
H -0.199 -1.040 0.579
H 3.374 0.656 -0.936
H -2.026 -2.370 -0.435
H -2.251 1.466 2.333
C -1.628 0.717 1.867
H -1.134 0.094 -2.123
C 3.091 1.038 0.042
H 2.901 2.105 -0.059
H 3.884 0.872 0.762
O 0.889 0.394 -0.442
O -0.511 -1.912 -1.856
H -1.514 1.695 0.010
C -0.380 -0.191 -0.079
H -1.324 -0.130 2.468
C -0.991 -0.665 -1.361
C -1.853 -1.842 -1.365
O 1.683 -0.143 1.596
C 1.841 0.361 0.516

Vibrational wavenumbers, cm⁻¹: 52, 53, 64, 83, 116, 146, 194, 299, 320, 355, 432, 483, 518, 607, 630, 706, 858, 881, 914, 947, 963, 975, 1009, 1012, 1064, 1072, 1098, 1155, 1164, 1174, 1212, 1275, 1281, 1289, 1323, 1353, 1410, 1457, 1470, 1481, 1488, 1538, 1696, 1802, 3067, 3103, 3116, 3141, 3144, 3149, 3162, 3182, 3212, 3245
Zero-point energy: 4.398 eV
Entropy at 298.15 K (vibrations below 60 cm^-1 counted as 60): 437.6 J/(mol K)
Rotational constants (GHz): 1.825, 0.969, 0.728

### C=C[C@H](OC(C)=O)OC(=O)CB(O)O, C7H11BO6

25
C=C[C@H](OC(C)=O)OC(=O)CB(O)O C7H11BO6
O 1.362 1.253 -1.342
O -1.132 -1.449 -0.027
O -0.773 1.855 -1.742
H 0.097 -0.358 -1.594
C 0.394 2.133 -1.722
O 0.354 0.183 0.375
C 2.047 -0.947 -0.894
H -0.523 0.239 2.658
H -2.000 0.611 1.820
C -1.290 -0.198 2.022
C 1.995 -2.151 -1.456
C 1.001 3.448 -2.097
C 0.891 -0.013 -0.940
H 1.533 3.856 -1.241
H 2.831 -2.832 -1.404
H -2.228 -2.449 1.181
C -0.708 -0.575 0.696
H -2.867 -1.925 4.422
H 2.921 -0.600 -0.358
O -2.360 -1.190 4.071
H 0.219 4.129 -2.412
H 1.105 -2.485 -1.973
B -2.085 -1.362 2.749
H 1.722 3.303 -2.898
O -2.507 -2.476 2.107

Vibrational wavenumbers, cm⁻¹: 16, 39, 46, 57, 65, 88, 97, 117, 143, 186, 260, 274, 310, 347, 372, 407, 420, 441, 496, 564, 584, 613, 623, 665, 704, 758, 776, 813, 886, 922, 939, 968, 970, 1009, 1014, 1030, 1036, 1074, 1115, 1125, 1166, 1182, 1214, 1262, 1313, 1340, 1361, 1388, 1402, 1413, 1438, 1463, 1475, 1480, 1487, 1703, 1759, 1820, 3036, 3068, 3123, 3142, 3143, 3154, 3185, 3185, 3250, 3699, 3857
Zero-point energy: 5.199 eV
Entropy at 298.15 K (vibrations below 60 cm^-1 counted as 60): 529.3 J/(mol K)
Rotational constants (GHz): 1.101, 0.351, 0.296